**Acidities of NC(=O)CB(O)O (computed, isolated molecules, 298.15 K, from a machine-learned potential, ±1.8 kJ/mol)**

ion formed: atom, deprotonation enthalpy (kJ/mol)
- NC(=O)CB([O-])O: O, 1446.1
- [NH-]C(=O)CB(O)O: N, 1462.2
- NC(=O)[CH-]B(O)O: C, 1481.5